# Calculated electron affinities of radicals (gas phase, 298.15 K, ±1.9 kJ/mol)

radical: anion; electron affinity (kJ/mol)
CC[C](C)C=O: CC[C-](C)C=O; 148.9
[S]C1(S)OCCC1Br: [S-]C1(S)OCCC1Br; 274.9
C1[N]CC2CCC2CO1: C1[N-]CC2CCC2CO1; 127.4
NC[CH]C(=O)Cl: NC[CH-]C(=O)Cl; 251.1
[CH2]C(=O)OC(C)SC: [CH2-]C(=O)OC(C)SC; 200.1
CCCC[CH]S(C)(=O)=O: CCCC[CH-]S(C)(=O)=O; 191.7
[CH2]S(=O)(=O)CCCCC: [CH2-]S(=O)(=O)CCCCC; 215.9